Reaction enthalpies from bond strengths (calculated, isolated molecules, 298.15 K, bond dissociation enthalpies in kJ/mol, machine-learned potential, ±2 kJ/mol)

O=C(O)C(Br)CS + BrBr (bromine) -> SCC(Br)Br + O=C(O)Br; broken C-C in O=C(O)C(Br)CS 364.4, Br-Br in BrBr (bromine) 192.5; formed C-Br in SCC(Br)Br 272.3, C-Br in O=C(O)Br 287.7; ΔH 556.9 - 560.0 = -3.1 kJ/mol